# Electron affinities of radicals (computed, isolated molecules, 298.15 K, machine-learned potential, ±0.5 kcal/mol)

| radical | anion | electron affinity (kcal/mol) |
| --- | --- | --- |
| [CH2]C(=O)Oc1csc(C#N)n1 | [CH2-]C(=O)Oc1csc(C#N)n1 | 61.6 |